Interaction energies, computed (isolated molecules, molecules kept rigid in the shapes that they have in contact, zero with the same shapes far apart, ±0.004 eV)

N=CC[N+](=O)[O-] and CSC, N···S

| distance (Å) | interaction energy (eV) |
| --- | --- |
| 2.92 | -0.159 |
| 3.12 | -0.267 |
| 3.32 | -0.293 |
| 3.52 | -0.279 |
| 3.72 | -0.249 |
| 4.02 | -0.198 |
| 4.32 | -0.152 |
| 4.82 | -0.098 |
| 5.32 | -0.063 |
| 6.32 | -0.029 |
| 7.32 | -0.015 |
| 9.32 | -0.006 |

C1CCOC1 and O=CC=O, O···C

| distance (Å) | interaction energy (eV) |
| --- | --- |
| 2.23 | -0.124 |
| 2.43 | -0.289 |
| 2.63 | -0.325 |
| 2.83 | -0.305 |
| 3.03 | -0.265 |
| 3.33 | -0.201 |
| 3.63 | -0.147 |
| 4.13 | -0.088 |
| 4.63 | -0.054 |
| 5.63 | -0.022 |
| 6.63 | -0.010 |
| 8.63 | -0.003 |

C/N=C/[S@@](C)=O and c1ccccc1, S···C

| distance (Å) | interaction energy (eV) |
| --- | --- |
| 3.48 | -0.114 |
| 3.68 | -0.202 |
| 3.88 | -0.222 |
| 4.08 | -0.211 |
| 4.28 | -0.187 |
| 4.58 | -0.146 |
| 4.88 | -0.111 |
| 5.38 | -0.069 |
| 5.88 | -0.043 |
| 6.88 | -0.019 |
| 7.88 | -0.010 |
| 9.88 | -0.003 |

N#C/C=N/O and CC#N, H···N

| distance (Å) | interaction energy (eV) |
| --- | --- |
| 1.53 | -0.149 |
| 1.73 | -0.348 |
| 1.93 | -0.392 |
| 2.13 | -0.369 |
| 2.33 | -0.324 |
| 2.63 | -0.252 |
| 2.93 | -0.193 |
| 3.43 | -0.127 |
| 3.93 | -0.087 |
| 4.93 | -0.046 |
| 5.93 | -0.027 |
| 7.93 | -0.013 |

FCCCl and C1CO1, Cl···C

| distance (Å) | interaction energy (eV) |
| --- | --- |
| 3.15 | -0.065 |
| 3.35 | -0.150 |
| 3.55 | -0.169 |
| 3.75 | -0.159 |
| 3.95 | -0.139 |
| 4.25 | -0.106 |
| 4.55 | -0.079 |
| 5.05 | -0.049 |
| 5.55 | -0.031 |
| 6.55 | -0.013 |
| 7.55 | -0.007 |
| 9.55 | -0.002 |

CS[C@@H](C)F and O, S···H

| distance (Å) | interaction energy (eV) |
| --- | --- |
| 2.05 | -0.083 |
| 2.25 | -0.198 |
| 2.45 | -0.224 |
| 2.65 | -0.210 |
| 2.85 | -0.182 |
| 3.15 | -0.136 |
| 3.45 | -0.098 |
| 3.95 | -0.056 |
| 4.45 | -0.033 |
| 5.45 | -0.013 |
| 6.45 | -0.006 |
| 8.45 | -0.002 |